**Bond lengths and angles of C=C(O)COC (calculated, isolated molecules, atoms numbered as in the SMILES, hydrogens last)**

{"bond": "C1=C2", "length_angstrom": 1.331}
{"bond": "C2-O3", "length_angstrom": 1.361}
{"bond": "C2-C4", "length_angstrom": 1.502}
{"bond": "C4-O5", "length_angstrom": 1.416}
{"bond": "O5-C6", "length_angstrom": 1.418}

{"angle": "C1-C2-O3", "value_degrees": 121.6}
{"angle": "C1-C2-C4", "value_degrees": 124.5}
{"angle": "O3-C2-C4", "value_degrees": 113.8}
{"angle": "C2-C4-O5", "value_degrees": 110.9}
{"angle": "C4-O5-C6", "value_degrees": 111.9}